**Interaction energies (calculated, isolated molecules, molecules kept rigid in the shapes that they have in contact, zero with the same shapes far apart, ±0.1 kcal/mol)**

**hydroxide ([OH-]) and methane (C), O···H**

distance (Å): energy (kcal/mol)
- 1.58: -2.5
- 1.78: -5.5
- 1.98: -6.2
- 2.18: -5.8
- 2.38: -5.1
- 2.68: -3.9
- 2.98: -2.9
- 3.48: -1.7
- 3.98: -1.1
- 4.98: -0.4
- 5.98: -0.1
- 7.98: 0.0

**N#CCF and bromomethane (CBr), C···Br**

- 3.09: -2.6
- 3.29: -4.3
- 3.49: -4.7
- 3.69: -4.5
- 3.89: -4.0
- 4.19: -3.2
- 4.49: -2.5
- 4.99: -1.6
- 5.49: -1.1
- 6.49: -0.5
- 7.49: -0.3
- 9.49: -0.1

**CN(C)C=N and fluoroform (FC(F)F), N···H**

- 1.82: -3.2
- 2.02: -5.8
- 2.22: -6.4
- 2.42: -6.1
- 2.62: -5.4
- 2.92: -4.3
- 3.22: -3.3
- 3.72: -2.1
- 4.22: -1.4
- 5.22: -0.7
- 6.22: -0.4
- 8.22: -0.2

**C=CCC(C)=S and chloromethane (CCl), C···Cl**

- 3.13: -2.0
- 3.33: -3.4
- 3.53: -3.7
- 3.73: -3.6
- 3.93: -3.2
- 4.23: -2.5
- 4.53: -1.9
- 5.03: -1.2
- 5.53: -0.8
- 6.53: -0.4
- 7.53: -0.2
- 9.53: -0.1